Reaction enthalpies from bond strengths (calculated, isolated molecules, 298.15 K, bond dissociation enthalpies in kJ/mol, ±2 kJ/mol)

CC#CC=CC(C=O)[Si](C)(C)C + hydrogen sulfide, S → CC#CS + C=CC(C=O)[Si](C)(C)C; broken C-C in CC#CC=CC(C=O)[Si](C)(C)C 586, S-H in hydrogen sulfide, S 380; formed C-S in CC#CS 449, C-H in C=CC(C=O)[Si](C)(C)C 464; ΔH 966 - 913 = 53 kJ/mol